Geometry (calculated, isolated molecules, Å, at the energy minimum):

30
C11H15O3P
H 1.91 1.70 -2.55
O 1.31 -1.89 0.21
H 2.26 -2.12 1.96
H 3.10 -1.04 0.85
C 1.73 0.07 -1.17
H -1.07 2.51 -0.26
P -2.11 1.39 1.62
H -0.55 0.87 3.42
C 1.51 -0.14 1.93
H 2.45 0.49 -0.49
C -0.15 -0.95 -2.96
O 2.17 0.60 2.62
C 0.15 -1.64 -1.80
H -2.94 -0.67 2.60
H 0.16 1.97 2.25
C 0.48 0.26 -3.24
H -0.34 -2.58 -1.56
C -1.64 1.59 -0.14
O 0.20 -0.03 1.71
C 2.12 -1.33 1.21
C -2.76 -0.33 1.58
H -0.89 -1.35 -3.64
H -2.55 1.67 -0.74
H 0.24 0.81 -4.14
H -1.05 0.75 -0.51
C 1.09 -1.13 -0.91
C -0.45 1.08 2.35
H -3.71 -0.33 1.06
H -2.07 -1.01 1.09
C 1.41 0.76 -2.35
SMILES: CP(C)COC(=O)COc1ccccc1

30
C12H14NO2P
C 0.51 -2.91 0.31
C -3.03 0.62 -2.99
H 1.75 -0.70 3.13
H -2.86 2.36 -0.99
H -0.61 -0.43 -3.33
O 1.13 1.37 2.41
H -0.81 -0.43 0.90
C -1.02 -1.06 1.77
C 1.55 0.98 1.35
H 1.37 -3.57 0.25
N -3.98 0.36 -3.60
C -1.86 0.94 -2.23
C 0.48 0.61 -1.79
H 1.42 0.11 -2.01
C 0.43 1.54 -0.76
C -1.92 1.88 -1.21
H 1.67 2.86 0.40
H -0.37 -3.48 0.03
H 2.55 1.57 -0.44
C 1.78 -1.23 2.18
H 2.67 -1.86 2.15
H -0.84 2.89 0.34
C -0.65 0.30 -2.53
H -1.12 -0.44 2.65
P 0.30 -2.32 2.04
C -0.78 2.17 -0.47
C 1.64 1.82 0.10
H 0.64 -2.08 -0.38
O 1.94 -0.28 1.10
H -1.96 -1.59 1.60
SMILES: CP(C)COC(=O)Cc1ccc(C#N)cc1

29
C11H14ClO2P
H 0.40 -2.56 2.73
H -0.54 -3.15 1.34
C 1.04 -1.74 -0.91
H -2.10 0.83 1.85
H 1.34 3.27 -0.25
P 1.68 -2.39 0.68
C 0.13 -2.37 1.69
H -2.41 0.48 -1.84
H -0.08 2.06 1.38
H 1.88 -1.63 -1.60
H -0.99 1.69 -3.47
C -1.64 -1.02 0.88
C 2.48 -0.87 1.33
H 1.81 -0.01 1.29
H 0.56 -0.77 -0.80
C -0.29 1.98 0.32
H 2.81 -1.04 2.35
C 0.52 2.66 -0.59
O -2.09 -1.93 0.23
H 3.37 -0.66 0.72
C -2.17 0.39 0.86
H -3.21 0.35 0.55
C 0.25 2.54 -1.95
C -1.60 1.10 -1.49
C -0.80 1.77 -2.41
H 0.33 -2.44 -1.34
O -0.57 -1.11 1.68
Cl 1.26 3.38 -3.09
C -1.35 1.20 -0.12
SMILES: CP(C)COC(=O)Cc1ccc(Cl)cc1

20
C5H8F2O4S
H -0.09 1.54 3.24
H 0.40 -1.00 -3.62
F 0.34 0.08 4.53
O 1.15 1.55 -1.32
H 1.13 -0.42 2.15
O -0.45 1.60 -3.22
O -0.59 0.12 1.13
S 0.24 0.88 -2.20
H -1.55 -0.62 -1.79
C 1.08 -0.48 -2.95
H -1.66 0.92 -0.89
C -0.37 -0.57 0.00
F -1.65 0.40 3.68
O 0.26 -1.59 -0.05
C 0.05 -0.41 2.29
H 1.46 -1.14 -2.17
C -0.33 0.50 3.42
C -1.01 0.10 -1.18
H -0.30 -1.43 2.49
H 1.90 -0.04 -3.52
SMILES: CS(=O)(=O)CC(=O)OCC(F)F

22
C5H11NO4S
H 0.17 0.82 -3.62
H -0.00 -0.60 -2.53
C -0.49 0.28 -2.94
O 1.46 -0.61 -0.56
H -0.86 -0.54 3.06
C -0.28 -1.27 2.51
C 1.06 -0.66 2.13
C 0.62 1.62 -0.74
O -1.32 2.62 -2.14
H 1.59 -0.29 3.01
S -0.92 1.35 -1.61
H -1.42 0.03 -3.42
H 1.68 -1.36 1.58
H -1.41 -0.99 0.83
C 1.03 0.37 -0.00
H -0.56 -2.38 0.81
O -1.79 0.63 -0.72
O 0.84 0.51 1.30
H 0.42 2.44 -0.06
H 1.37 1.90 -1.47
N -1.09 -1.76 1.40
H -0.07 -2.10 3.19
SMILES: CS(=O)(=O)CC(=O)OCCN

17
C4H7BrO4S
O -2.01 1.53 -1.98
H 0.82 1.53 0.12
C 1.48 -1.76 1.46
H -1.62 -1.17 -1.54
C 0.20 -1.07 1.08
H 1.63 -2.67 0.90
S -0.75 0.98 -1.55
O -0.06 -1.24 -0.24
C -0.10 1.98 -0.25
H 1.51 -1.92 2.53
H 0.11 2.94 -0.72
C -1.19 -0.57 -0.74
H -0.84 2.08 0.53
O -0.49 -0.43 1.83
O 0.29 0.71 -2.48
Br 2.95 -0.57 1.01
H -1.92 -0.36 0.04
SMILES: CS(=O)(=O)COC(=O)CBr